# Calculated heats of reaction (isolated molecules, 298.15 K, from a machine-learned potential, ±0.6 kcal/mol)

reaction	type	reaction enthalpy (kcal/mol)	Gibbs energy of reaction (kcal/mol)
CCC=CC(=O)CC + BrBr (bromine) -> CCC(=O)C(Br)C(Br)CC	addition of bromine to the C=C bond	-26.5	-14.7
CCC=CC(=O)CC + [H][H] (hydrogen) -> CCC=CC(O)CC	hydrogenation of the C=O bond	-11.9	-3.5
CCC=CC(=O)CC + O (water) -> CCC=CC(O)(O)CC	hydration of the carbonyl group	-2.5	8.9
CCC=CC(=O)CC + [H][H] (hydrogen) -> CCCCC(=O)CC	hydrogenation of the C=C bond	-27.2	-18.8
CC(=O)NCC#CC[N+](=O)[O-] + C (methane) -> C#CC[N+](=O)[O-] + CCNC(C)=O	exchange of groups with methane	5.1	3.2
CC(=O)NCC#CC[N+](=O)[O-] + O (water) -> CC(=O)O (acetic acid) + NCC#CC[N+](=O)[O-]	hydrolysis of the C(=O)-N bond	4.6	3.2
CC(=O)NCC#CC[N+](=O)[O-] + ClCl (chlorine) -> O=C(CCl)NCC#CC[N+](=O)[O-] + Cl (hydrogen chloride)	chlorination of a saturated carbon	-26.4	-24.9
CC(=O)NCC#CC[N+](=O)[O-] + ClCl (chlorine) -> CC(=O)NC(Cl)C#CC[N+](=O)[O-] + Cl (hydrogen chloride)	chlorination of a saturated carbon	-27.9	-27.1
COC(=O)N1CCC(Cc2ccccc2)C1 + ClCl (chlorine) -> COC(=O)N1CCC(Cc2ccccc2)C1Cl + Cl (hydrogen chloride)	chlorination of a saturated carbon	-33.6	-32.6
COC(=O)N1CCC(Cc2ccccc2)C1 + C (methane) -> COC(=O)N1CCC(C)C1 + Cc1ccccc1 (toluene)	exchange of groups with methane	3.2	-0.1
COC(=O)N1CCC(Cc2ccccc2)C1 + O[N+](=O)[O-] (nitric acid) -> COC(=O)N1CCC(Cc2ccccc2[N+](=O)[O-])C1 + O (water)	nitration of the aromatic ring with nitric acid	-28.8	-26.1
COC(=O)N1CCC(Cc2ccccc2)C1 + O[N+](=O)[O-] (nitric acid) -> COC(=O)N1CCC(Cc2cccc([N+](=O)[O-])c2)C1 + O (water)	nitration of the aromatic ring with nitric acid	-30.6	-28.9
CCNC(=O)C(N)Cl + ClCl (chlorine) -> NC(Cl)C(=O)NCCCl + Cl (hydrogen chloride)	chlorination of a saturated carbon	-29.2	-28.1
CCNC(=O)C(N)Cl + C (methane) -> CCNC(C)=O + NCCl	exchange of groups with methane	3.2	0.3
CCNC(=O)C(N)Cl + O (water) -> CCN (ethylamine) + NC(Cl)C(=O)O	hydrolysis of the C(=O)-N bond	8.9	7.9
CCNC(=O)C(N)Cl + O (water) -> CCNC(=O)C(N)O + Cl (hydrogen chloride)	exchange of chlorine for hydroxyl	-1.3	-0.3
O=C(NCCO)OCCO + O (water) -> O=C(O)NCCO + OCCO (ethylene glycol)	hydrolysis of the C(=O)-O bond	3.3	1.9
O=C(NCCO)OCCO -> O=CCOC(=O)NCCO + [H][H] (hydrogen)	loss of hydrogen from the alcohol	19.8	11.1
O=C(NCCO)OCCO + C (methane) -> CCOC(=O)NCCO + CO (methanol)	exchange of groups with methane	5.6	3.7
O=C(NCCO)OCCO -> C=CNC(=O)OCCO + O (water)	loss of water	5.8	-5.1
CN(C)c1cc(N)on1 + ClCl (chlorine) -> CN(CCl)c1cc(N)on1 + Cl (hydrogen chloride)	chlorination of a saturated carbon	-32.6	-32.0
CN(C)c1cc(N)on1 + O[N+](=O)[O-] (nitric acid) -> CN(C)c1noc(N)c1[N+](=O)[O-] + O (water)	nitration of the aromatic ring with nitric acid	-30.8	-28.5
CN(C)c1cc(N)on1 + ClCl (chlorine) -> CN(C)c1noc(N)c1Cl + Cl (hydrogen chloride)	chlorination of the aromatic ring	-25.0	-24.3